Enthalpies of isomers of C6H10N2O3 (computed, gas phase, 298.15 K, ±0.009 eV):

isomer: relative enthalpy (eV)
CC(=O)O/C=N\C(=O)CCN: 0.000
CC(=O)O/C=N/C(=O)CCN: 0.000